## Electron affinities of radicals (computed, isolated molecules, 298.15 K, machine-learned potential, ±2 kJ/mol)

radical: anion, electron affinity (kJ/mol)
[O]c1cc(-c2ccco2)ccn1: [O-]c1cc(-c2ccco2)ccn1, 273
[O]c1cc(-c2ccc(Cl)cc2)ccn1: [O-]c1cc(-c2ccc(Cl)cc2)ccn1, 287
[O]c1cc(-c2ccncc2)ccn1: [O-]c1cc(-c2ccncc2)ccn1, 295